**Computed conformers (gas phase, atoms numbered as in the SMILES, hydrogens last, machine-learned potential, ±0.004 eV)**

**C=C(OCC)[C@@]1(SC(C)=O)NCC[C@@](NC)(NN)[C@H]1C=O**

conformer: shape | relative energy (eV)
1: C1-C2-O3-C4 0°; C2-O3-C4-C5 -180°; C1-C2-C6-S7 -128°; C2-C6-S7-C8 65°; C6-S7-C8-C9 -171°; C2 on C6 equatorial; S7 on C6 axial; N15 on C14 axial; N17 on C14 equatorial; C20 on C19 axial; hydrogen bond N11-H···O10 2.10 Å | 0.000
2: C1-C2-O3-C4 5°; C2-O3-C4-C5 176°; C1-C2-C6-S7 -104°; C2-C6-S7-C8 -89°; C6-S7-C8-C9 -176°; C2 on C6 equatorial; S7 on C6 axial; N15 on C14 axial; N17 on C14 equatorial; C20 on C19 axial; hydrogen bond N17-H···O21 2.24 Å | 0.026
3: C1-C2-O3-C4 -6°; C2-O3-C4-C5 -179°; C1-C2-C6-S7 -112°; C2-C6-S7-C8 177°; C6-S7-C8-C9 172°; hydrogen bond N15-H···O21 2.25 Å | 0.127
4: C1-C2-O3-C4 1°; C2-O3-C4-C5 80°; C1-C2-C6-S7 97°; C2-C6-S7-C8 -64°; C6-S7-C8-C9 168°; C2 on C6 equatorial; S7 on C6 axial; N15 on C14 axial; N17 on C14 equatorial; C20 on C19 axial | 0.199

**C=C(OCC)[C@@]1(SC(C)=O)NCC[C@](NC)(NN)[C@@H]1C=O**

1: C1-C2-O3-C4 3°; C2-O3-C4-C5 178°; C1-C2-C6-S7 -38°; C2-C6-S7-C8 91°; C6-S7-C8-C9 169°; C2 on C6 equatorial; S7 on C6 axial; N15 on C14 equatorial; N17 on C14 axial; C20 on C19 equatorial; hydrogen bond N11-H···O10 2.11 Å | 0.000
2: C1-C2-O3-C4 0°; C2-O3-C4-C5 180°; C1-C2-C6-S7 119°; C2-C6-S7-C8 88°; C6-S7-C8-C9 178°; C2 on C6 equatorial; S7 on C6 axial; N15 on C14 equatorial; N17 on C14 axial; C20 on C19 equatorial; hydrogen bond N11-H···O10 2.13 Å; hydrogen bond N15-H···O21 2.12 Å | 0.110
3: C1-C2-O3-C4 -5°; C2-O3-C4-C5 -177°; C1-C2-C6-S7 101°; C2-C6-S7-C8 -70°; C6-S7-C8-C9 -178° | 0.231
4: C1-C2-O3-C4 12°; C2-O3-C4-C5 173°; C1-C2-C6-S7 -60°; C2-C6-S7-C8 -57°; C6-S7-C8-C9 -172° | 0.363
5: C1-C2-O3-C4 -6°; C2-O3-C4-C5 -176°; C1-C2-C6-S7 -127°; C2-C6-S7-C8 73°; C6-S7-C8-C9 178°; hydrogen bond N11-H···O10 2.13 Å; hydrogen bond N18-H···N11 2.09 Å | 0.389

**C=C(OCC)[C@@H]1CC[C@H]2NCC[C@H]21**

1: C1-C2-O3-C4 -1°; C2-O3-C4-C5 -180°; C1-C2-C6-C7 -125° | 0.000
2: C1-C2-O3-C4 0°; C2-O3-C4-C5 -179°; C1-C2-C6-C7 -116° | 0.039
3: C1-C2-O3-C4 1°; C2-O3-C4-C5 -180°; C1-C2-C6-C7 2° | 0.045
4: C1-C2-O3-C4 1°; C2-O3-C4-C5 179°; C1-C2-C6-C7 1° | 0.053
5: C1-C2-O3-C4 -1°; C2-O3-C4-C5 180°; C1-C2-C6-C7 102° | 0.064